Geometry, calculated (isolated molecules, Å, at the energy minimum)

O=Cc1nc(-c2ccccc2)co1, C10H7NO2

20
O=Cc1nc(-c2ccccc2)co1
O -4.548 -2.362 -1.161
C -3.358 -2.444 -0.981
C -2.505 -1.298 -0.629
N -1.224 -1.343 -0.437
C -0.867 -0.037 -0.137
C 0.515 0.350 0.150
C 1.527 -0.610 0.113
C 2.842 -0.249 0.380
C 3.160 1.070 0.685
C 2.153 2.030 0.725
C 0.839 1.673 0.459
C -1.998 0.721 -0.172
O -3.052 -0.076 -0.486
H -2.801 -3.388 -1.065
H 1.272 -1.632 -0.125
H 3.619 -0.999 0.348
H 4.183 1.349 0.892
H 2.392 3.057 0.963
H 0.065 2.428 0.492
H -2.215 1.761 -0.014

Rotational constants (GHz): 3.024, 0.387, 0.343

O=Cc1nc(CO)co1, C5H5NO3

14
O=Cc1nc(CO)co1
O -3.745 0.620 0.350
C -2.692 0.411 0.898
C -1.410 0.290 0.184
N -0.256 0.080 0.738
C 0.636 0.047 -0.323
C 2.086 -0.194 -0.086
O 2.312 -1.433 0.558
C -0.061 0.240 -1.469
O -1.375 0.404 -1.157
H -2.592 0.292 1.986
H 2.497 0.630 0.503
H 2.618 -0.232 -1.034
H 1.782 -1.440 1.360
H 0.201 0.286 -2.509

Rotational constants (GHz): 4.872, 0.926, 0.807

O=Cc1nc(Cc2ccccc2)co1, C11H9NO2

23
O=Cc1nc(Cc2ccccc2)co1
O -4.380 -1.365 -2.551
C -3.368 -1.678 -1.973
C -2.153 -0.850 -1.946
N -1.049 -1.155 -1.335
C -0.202 -0.089 -1.596
C 1.187 -0.025 -1.054
C 1.213 0.207 0.439
C 0.888 -0.824 1.320
C 0.897 -0.606 2.692
C 1.230 0.646 3.200
C 1.552 1.678 2.328
C 1.543 1.457 0.954
C -0.874 0.803 -2.367
O -2.128 0.327 -2.598
H -3.263 -2.616 -1.411
H 1.693 -0.962 -1.291
H 1.727 0.776 -1.559
H 0.619 -1.795 0.926
H 0.645 -1.413 3.366
H 1.240 0.814 4.268
H 1.814 2.654 2.714
H 1.796 2.264 0.278
H -0.626 1.751 -2.805

Rotational constants (GHz): 1.631, 0.346, 0.316

O=Cc1nc(Cl)co1, C4H2ClNO2

10
O=Cc1nc(Cl)co1
O -2.741 -0.536 -0.803
C -2.054 0.243 -0.191
C -0.596 0.093 -0.039
N 0.179 0.905 0.616
C 1.425 0.351 0.468
Cl 2.817 1.048 1.148
C 1.339 -0.780 -0.276
O 0.034 -0.953 -0.608
H -2.451 1.137 0.309
H 2.048 -1.505 -0.625

Rotational constants (GHz): 6.995, 0.910, 0.805